Computed forces (±0.2 kcal/mol/Å), one bond to hydrogen stretched or pressed. Atoms in the order of the SMILES, hydrogens last

molecule,bond,relaxed length (Å),length (Å),"force on H, away from its neighbour (kcal/mol/Å)",energy above the relaxed shape (kcal/mol)
C=C[C@H](C[C@H](C=C)OC(C)=O)S(C)(=O)=O,C10–H27,1.089,1.199,-61.4,3.7
CC(=S)P(C)C,C5–H12,1.089,1.415,-104.0,23.0